Vibrations of CCc1cccc(C(=O)OCBr)c1, C10H11BrO2 (computed, gas phase, harmonic)

Harmonic vibrations (cm^-1): 22, 27, 40, 70, 126, 146, 171, 223, 266, 308, 321, 390, 398, 435, 490, 529, 580, 651, 678, 707, 763, 772, 793, 828, 857, 932, 951, 972, 991, 1003, 1018, 1046, 1075, 1094, 1122, 1126, 1188, 1211, 1274, 1289, 1296, 1333, 1343, 1347, 1363, 1413, 1474, 1482, 1496, 1504, 1514, 1523, 1634, 1658, 1796, 3038, 3046, 3088, 3119, 3121, 3131, 3172, 3191, 3198, 3219, 3225
Zero-point energy: 119.5 kcal/mol
Entropy at 298.15 K (vibrations below 60 cm^-1 counted as 60): 481.2 J/(mol K)
Rotational constants (GHz): 1.652, 0.213, 0.201